## Calculated deprotonation enthalpy by substituent (gas phase, 298.15 K, from a machine-learned potential, ±0.5 kcal/mol)

| substituent | molecule | product | deprotonation enthalpy (kcal/mol) |
| --- | --- | --- | --- |
| nitro | CC(=O)CC#CC[N+](=O)[O-] | CC(=O)CC#C[CH-][N+](=O)[O-] | 335.3 |
| formyl | CC(=O)CC#CCC=O | CC(=O)CC#C[CH-]C=O | 341.8 |
| acetyl | CC(=O)CC#CCC(C)=O | CC(=O)[CH-]C#CCC(C)=O | 345.2 |
| methylsulfonyl | CC(=O)CC#CCS(C)(=O)=O | CC(=O)CC#C[CH-]S(C)(=O)=O | 345.3 |
| carboxy | CC(=O)CC#CCC(=O)O | CC(=O)CC#C[CH-]C(=O)O | 346.1 |
| cyano | CC(=O)CC#CCC#N | CC(=O)CC#C[CH-]C#N | 346.6 |
| methoxycarbonyl | COC(=O)CC#CCC(C)=O | COC(=O)[CH-]C#CCC(C)=O | 348.8 |
| carbamoyl | CC(=O)CC#CCC(N)=O | CC(=O)CC#C[CH-]C(N)=O | 353.5 |